## Bond strengths, computed (isolated molecules, 298.15 K, ±0.02 eV)

### C=CN(C)CC#CC

bond	radicals formed	bond dissociation enthalpy (eV)
C-N	C=C[N]C + [CH2]C#CC	2.494
C-N	C=C[N]CC#CC + methyl radical, [CH3]	3.079
C-H	C=CN(C)[CH]C#CC + hydrogen atom, [H]	3.462
C-H	[CH2]C#CCN(C)C=C + hydrogen atom, [H]	3.946
C-H	[CH2]N(C=C)CC#CC + hydrogen atom, [H]	4.011
C-N	vinyl radical, [CH]=C + CC#CC[N]C	4.213
C-H	C=[C]N(C)CC#CC + hydrogen atom, [H]	4.651
C-H	[CH]=CN(C)CC#CC + hydrogen atom, [H]	4.908
C-C	[CH2]N(C)C=C + [C]#CC	4.927
C-C	[C]#CCN(C)C=C + methyl radical, [CH3]	5.420

### CCc1ncc(C)cn1

bond	radicals formed	bond dissociation enthalpy (eV)
C-C	methyl radical, [CH3] + [CH2]c1ncc(C)cn1	3.469
C-H	C[CH]c1ncc(C)cn1 + hydrogen atom, [H]	3.828
C-H	[CH2]c1cnc(CC)nc1 + hydrogen atom, [H]	3.914
C-C	ethyl radical, [CH2]C + Cc1cn[c]nc1	4.406
C-H	[CH2]Cc1ncc(C)cn1 + hydrogen atom, [H]	4.431
C-C	CCc1nc[c]cn1 + methyl radical, [CH3]	4.566
C-H	CCc1n[c]c(C)cn1 + hydrogen atom, [H]	4.573

### C=CC1CCCC1N

bond	radicals formed	bond dissociation enthalpy (eV)
C-H	C=C[C]1CCCC1N + hydrogen atom, [H]	3.568
C-N	C=CC1[CH]CCC1 + amino radical, [NH2]	3.670
C-H	C=CC1CCC[C]1N + hydrogen atom, [H]	3.891
C-H	C=CC1C[CH]CC1N + hydrogen atom, [H]	4.178
C-H	C=CC1[CH]CCC1N + hydrogen atom, [H]	4.199
C-H	C=CC1CC[CH]C1N + hydrogen atom, [H]	4.244
C-C	vinyl radical, [CH]=C + NC1[CH]CCC1	4.287
N-H	C=CC1CCCC1[NH] + hydrogen atom, [H]	4.354
C-H	C=[C]C1CCCC1N + hydrogen atom, [H]	4.676
C-H	[CH]=CC1CCCC1N + hydrogen atom, [H]	4.833